Computed proton affinities (gas phase, 298.15 K, machine-learned potential, ±0.5 kcal/mol):

NC1(C(F)(F)F)CCC1

{"ion_formed": "[NH3+]C1(C(F)(F)F)CCC1", "atom": "N", "proton_affinity_kcal_per_mol": 208.7}

C=C(C)CC(=O)C=CN(C)C

{"ion_formed": "C=C(C)CC(=[OH+])C=CN(C)C", "atom": "O", "proton_affinity_kcal_per_mol": 235.6}
{"ion_formed": "C=C(C)CC(=O)C=C[NH+](C)C", "atom": "N", "proton_affinity_kcal_per_mol": 212.0}

NC(=O)c1ccc(C=O)s1

{"ion_formed": "NC(=[OH+])c1ccc(C=O)s1", "atom": "O", "proton_affinity_kcal_per_mol": 206.0}
{"ion_formed": "NC(=O)c1ccc(C=[OH+])s1", "atom": "O", "proton_affinity_kcal_per_mol": 200.7}

CC(=O)Nc1cnc(C(C)C)cn1

{"ion_formed": "CC(=O)Nc1cnc(C(C)C)c[nH+]1", "atom": "N", "proton_affinity_kcal_per_mol": 224.0}
{"ion_formed": "CC(=O)Nc1c[nH+]c(C(C)C)cn1", "atom": "N", "proton_affinity_kcal_per_mol": 223.0}
{"ion_formed": "CC(=[OH+])Nc1cnc(C(C)C)cn1", "atom": "O", "proton_affinity_kcal_per_mol": 219.4}

C#Cc1cc(O)[nH]n1

{"ion_formed": "C#Cc1cc(O)[nH][nH+]1", "atom": "N", "proton_affinity_kcal_per_mol": 216.5}
{"ion_formed": "C#Cc1cc([OH2+])[nH]n1", "atom": "O", "proton_affinity_kcal_per_mol": 160.1}